Effects of one substituent, computed (gas phase, 298.15 K, machine-learned potential, ±2 kJ/mol)

Bond dissociation enthalpy

{"substituent": "cyano", "molecule": "N#CCNC(=O)c1ccccc1", "product": "N#CCN[C]=O + [c]1ccccc1", "bond_dissociation_enthalpy_kj_per_mol": 428.6}
{"substituent": "nitro", "molecule": "O=C(NC[N+](=O)[O-])c1ccccc1", "product": "O=[C]NC[N+](=O)[O-] + [c]1ccccc1", "bond_dissociation_enthalpy_kj_per_mol": 434.5}
{"substituent": "acetyl", "molecule": "CC(=O)CNC(=O)c1ccccc1", "product": "CC(=O)CN[C]=O + [c]1ccccc1", "bond_dissociation_enthalpy_kj_per_mol": 426.7}
{"substituent": "mercapto", "molecule": "O=C(NCS)c1ccccc1", "product": "O=[C]NCS + [c]1ccccc1", "bond_dissociation_enthalpy_kj_per_mol": 428.5}
{"substituent": "chloro", "molecule": "O=C(NCCl)c1ccccc1", "product": "O=[C]NCCl + [c]1ccccc1", "bond_dissociation_enthalpy_kj_per_mol": 427.3}
{"substituent": "methylthio", "molecule": "CSCNC(=O)c1ccccc1", "product": "CSCN[C]=O + [c]1ccccc1", "bond_dissociation_enthalpy_kj_per_mol": 423.8}
{"substituent": "dimethylamino", "molecule": "CN(C)CNC(=O)c1ccccc1", "product": "CN(C)CN[C]=O + [c]1ccccc1", "bond_dissociation_enthalpy_kj_per_mol": 420.3}
{"substituent": "acetamido", "molecule": "CC(=O)NCNC(=O)c1ccccc1", "product": "CC(=O)NCN[C]=O + [c]1ccccc1", "bond_dissociation_enthalpy_kj_per_mol": 428.5}

Proton affinity

{"substituent": "methyl", "molecule": "Cc1cc(CN)no1", "product": "Cc1cc(CN)[nH+]o1", "proton_affinity_kj_per_mol": 917.5}
{"substituent": "formyl", "molecule": "NCc1cc(C=O)on1", "product": "NCc1cc(C=O)o[nH+]1", "proton_affinity_kj_per_mol": 869.6}
{"substituent": "acetamido", "molecule": "CC(=O)Nc1cc(CN)no1", "product": "CC(=O)Nc1cc(CN)[nH+]o1", "proton_affinity_kj_per_mol": 925.4}
{"substituent": "trifluoromethyl", "molecule": "NCc1cc(C(F)(F)F)on1", "product": "NCc1cc(C(F)(F)F)o[nH+]1", "proton_affinity_kj_per_mol": 858.0}
{"substituent": "chloro", "molecule": "NCc1cc(Cl)on1", "product": "NCc1cc(Cl)o[nH+]1", "proton_affinity_kj_per_mol": 883.3}
{"substituent": "tert-butyl", "molecule": "CC(C)(C)c1cc(CN)no1", "product": "CC(C)(C)c1cc(CN)[nH+]o1", "proton_affinity_kj_per_mol": 927.4}
{"substituent": "hydroxymethyl", "molecule": "NCc1cc(CO)on1", "product": "NCc1cc(CO)o[nH+]1", "proton_affinity_kj_per_mol": 913.5}
{"substituent": "cyano", "molecule": "N#Cc1cc(CN)no1", "product": "N#Cc1cc(CN)[nH+]o1", "proton_affinity_kj_per_mol": 843.6}

{"substituent": "cyclopropyl", "molecule": "O=Cc1cccc(C(=O)OCC2CC2)c1", "product": "O=Cc1cccc(C(=[OH+])OCC2CC2)c1", "proton_affinity_kj_per_mol": 848.3}
{"substituent": "phenyl", "molecule": "O=Cc1cccc(C(=O)OCc2ccccc2)c1", "product": "O=Cc1cccc(C(=[OH+])OCc2ccccc2)c1", "proton_affinity_kj_per_mol": 855.3}
{"substituent": "formyl", "molecule": "O=CCOC(=O)c1cccc(C=O)c1", "product": "O=CCOC(=[OH+])c1cccc(C=O)c1", "proton_affinity_kj_per_mol": 835.7}
{"substituent": "H", "molecule": "COC(=O)c1cccc(C=O)c1", "product": "COC(=[OH+])c1cccc(C=O)c1", "proton_affinity_kj_per_mol": 831.8}
{"substituent": "methylsulfonyl", "molecule": "CS(=O)(=O)COC(=O)c1cccc(C=O)c1", "product": "CS(=O)(=O)COC(=[OH+])c1cccc(C=O)c1", "proton_affinity_kj_per_mol": 837.9}
{"substituent": "amino", "molecule": "NCOC(=O)c1cccc(C=O)c1", "product": "NCOC(=[OH+])c1cccc(C=O)c1", "proton_affinity_kj_per_mol": 859.4}
{"substituent": "chloro", "molecule": "O=Cc1cccc(C(=O)OCCl)c1", "product": "O=Cc1cccc(C(=[OH+])OCCl)c1", "proton_affinity_kj_per_mol": 809.5}
{"substituent": "methoxycarbonyl", "molecule": "COC(=O)COC(=O)c1cccc(C=O)c1", "product": "COC(=O)COC(=[OH+])c1cccc(C=O)c1", "proton_affinity_kj_per_mol": 859.7}